Calculated isomers (gas phase, 298.15 K)

C10H11N3O5 (±0.8 kcal/mol):

isomer: enthalpy above the lowest of these (kcal/mol)
- CC(=O)N[C@@H](Nc1ccc([N+](=O)[O-])cc1)C(=O)O: 13.9
- NC(=O)n1c(C=O)cc(OC(=O)[C@@H]2CN2)c1CO: 0.0

C9H16OS (±0.2 kcal/mol):

- C1CCC[C@H]2OCS[C@H]2CC1: 1.7
- C1CCC[C@@H]2SCO[C@H]2CC1: 0.0

C12H10F2 (±0.2 kcal/mol):

- CC#Cc1cccc(/C=C\C(F)F)c1: 2.0
- CC#Cc1cccc(/C=C/C(F)F)c1: 0.0

C12H15NOS (±0.2 kcal/mol):

- C=C[C@@H](S/C=C/COC)c1ccncc1: 0.5
- C=C[C@@H](S/C=C\COC)c1ccncc1: 0.0

C5H6ClN3O (±0.5 kcal/mol):

- COc1ncnnc1CCl: 49.0
- Nc1nc(=O)[nH]cc1CCl: 0.0

C9H15NOSi (±0.5 kcal/mol):

- C=C[C@@H](C#N)O/C=C/[Si](C)(C)C: 16.7
- C=CO[C@@H](/C=C\C#N)[Si](C)(C)C: 13.8
- C[Si](C)(C)C/N=C/c1ccco1: 0.0

C15H14O2 (±0.7 kcal/mol):

- c1ccc(O[C@@H](c2ccccc2)[C@@H]2CO2)cc1: 57.8
- O=C[C@@H](/C=C/Cc1ccccc1)c1ccco1: 57.2
- C1=C(c2ccco2)[C@@H](Oc2ccccc2)CC1: 50.1
- O=C(CCc1ccccc1)Oc1ccccc1: 14.6
- O=C(O)CCc1cccc(-c2ccccc2)c1: 0.3
- Cc1ccc(-c2ccc(CC(=O)O)cc2)cc1: 0.0

C13H17FN2O (±0.7 kcal/mol):

- N[C@@H](C(=O)NCC1CCC1)c1ccc(F)cc1: 23.2
- F[C@@]12CCC[C@@H]1CC[C@@H](Oc1ccncn1)C2: 5.9
- O=C(N[C@@H]1CCCC[C@H](F)C1)c1ccccn1: 0.0